**Bonds broken and formed, computed (isolated molecules, 298.15 K, bond dissociation enthalpies in kJ/mol, from a machine-learned potential, ±2 kJ/mol)**

O=[N+]([O-])c1cc(Br)on1 + chlorine, ClCl -> hydrogen chloride, Cl + O=[N+]([O-])c1noc(Br)c1Cl
Broken: H-C in O=[N+]([O-])c1cc(Br)on1 522, Cl-Cl in chlorine, ClCl 242
Formed: H-Cl in hydrogen chloride, Cl 431, C-Cl in O=[N+]([O-])c1noc(Br)c1Cl 419
ΔH = 764 - 850 = -86 kJ/mol

O=[N+]([O-])c1cc(Cl)no1 + ammonia, N -> Nc1cc(Cl)no1 + O=[NH+][O-]
Broken: C-N in O=[N+]([O-])c1cc(Cl)no1 287, N-H in ammonia, N 449
Formed: C-N in Nc1cc(Cl)no1 474, N-H in O=[NH+][O-] 294
ΔH = 736 - 768 = -32 kJ/mol

O=[N+]([O-])c1ccc(-c2ccon2)cc1 + hydrogen bromide, Br -> Brc1ccon1 + nitrobenzene, O=[N+]([O-])c1ccccc1
Broken: C-C in O=[N+]([O-])c1ccc(-c2ccon2)cc1 517, Br-H in hydrogen bromide, Br 365
Formed: C-Br in Brc1ccon1 348, C-H in nitrobenzene, O=[N+]([O-])c1ccccc1 474
ΔH = 882 - 822 = 60 kJ/mol

OCCc1cc(-c2ccc(Cl)cc2)no1 + chloromethane, CCl -> methane, C + OCCc1cc(-c2ccc(Cl)c(Cl)c2)no1
Broken: H-C in OCCc1cc(-c2ccc(Cl)cc2)no1 480, C-Cl in chloromethane, CCl 350
Formed: H-C in methane, C 438, C-Cl in OCCc1cc(-c2ccc(Cl)c(Cl)c2)no1 404
ΔH = 830 - 842 = -12 kJ/mol